# Calculated bond dissociation enthalpy by substituent (gas phase, 298.15 K, from a machine-learned potential, ±0.5 kcal/mol)

substituent: molecule, product, bond dissociation enthalpy (kcal/mol)
H: C#CCC(C)OC(C)=O, C#C[CH2] + C[CH]OC(C)=O, 78.1
methylthio: C#CCC(C)OC(=O)CSC, C#C[CH2] + C[CH]OC(=O)CSC, 78.2
dihydroxyboryl: C#CCC(C)OC(=O)CB(O)O, C#C[CH2] + C[CH]OC(=O)CB(O)O, 78.2
acetoxy: C#CCC(C)OC(=O)COC(C)=O, C#C[CH2] + C[CH]OC(=O)COC(C)=O, 78.4
formyl: C#CCC(C)OC(=O)CC=O, C#C[CH2] + C[CH]OC(=O)CC=O, 78.6
2-thienyl: C#CCC(C)OC(=O)Cc1cccs1, C#C[CH2] + C[CH]OC(=O)Cc1cccs1, 78.8